Distorted molecules: calculated positions (Å), relaxed positions (Å), forces (eV/Å, ±0.009) and work on the way back, half of force times distance (eV); atoms in the order of the SMILES, hydrogens last

## CP(C)/C=C\[C@@H](O)c1ccc(Cl)cc1

{"atoms": ["C", "P", "C", "C", "C", "C", "O", "C", "C", "C", "C", "Cl", "C", "C", "H", "H", "H", "H", "H", "H", "H", "H", "H", "H", "H", "H", "H", "H"],
 "positions": [[0.157, -0.399, 4.117], [0.091, -0.672, 2.241], [1.903, -0.617, 1.908], [-0.385, 0.987, 1.734], [-1.029, 1.418, 0.689], [-1.635, 0.346, -0.246], [-2.902, 0.834, -0.603], [-0.82, 0.027, -1.443], [-0.648, 0.915, -2.407], [0.165, 0.819, -3.538], [0.947, -0.408, -3.559], [2.007, -0.767, -4.913], [0.871, -1.441, -2.593], [-0.041, -1.169, -1.527], [-0.804, -0.224, 4.423], [0.664, -1.304, 4.517], [0.835, 0.51, 4.217], [2.361, -1.536, 2.267], [2.407, 0.255, 2.273], [2.009, -0.692, 0.743], [0.159, 1.857, 2.418], [-1.281, 2.333, 0.408], [-1.873, -0.644, 0.292], [-3.387, 0.245, -1.289], [-1.292, 1.92, -2.452], [0.283, 1.474, -4.383], [1.453, -2.237, -2.54], [-0.149, -1.841, -0.727]],
 "relaxed_positions": [[0.23, -0.409, 4.059], [0.108, -0.685, 2.248], [1.901, -0.652, 1.833], [-0.318, 1.005, 1.736], [-1.079, 1.312, 0.68], [-1.715, 0.326, -0.256], [-2.947, 0.91, -0.66], [-0.807, 0.051, -1.435], [-0.693, 0.973, -2.475], [0.174, 0.74, -3.534], [0.931, -0.425, -3.548], [2.014, -0.719, -4.868], [0.83, -1.358, -2.526], [-0.042, -1.113, -1.472], [-0.766, -0.259, 4.473], [0.664, -1.291, 4.529], [0.849, 0.458, 4.294], [2.378, -1.54, 2.245], [2.392, 0.234, 2.235], [2.022, -0.665, 0.751], [0.108, 1.824, 2.313], [-1.255, 2.35, 0.416], [-1.886, -0.614, 0.275], [-3.361, 0.317, -1.291], [-1.292, 1.872, -2.455], [0.266, 1.45, -4.343], [1.421, -2.262, -2.561], [-0.129, -1.833, -0.668]],
 "forces": [[3.705, 0.178, -2.361], [-0.009, -0.6, 0.789], [-0.448, -0.787, -2.742], [3.231, 2.953, 3.494], [-0.907, -5.584, -1.266], [-1.329, -1.793, 1.075], [-2.253, -0.221, -1.979], [1.824, -2.988, 1.365], [-1.695, 6.121, -3.825], [1.816, -3.923, 0.809], [-0.389, 0.174, -0.359], [-0.174, 0.412, 0.139], [-4.126, 5.636, 1.129], [0.202, 1.091, -1.165], [-2.162, 0.283, 1.231], [-0.627, 0.714, 0.086], [-0.942, -1.08, 0.365], [0.025, 0.042, 0.297], [0.265, 0.46, 0.207], [-0.069, 0.391, 2.028], [-1.483, -2.038, -1.51], [-0.605, 4.056, -0.819], [1.085, 1.391, -0.296], [1.655, 1.333, 1.848], [1.266, -2.255, 0.65], [-0.299, 0.405, 0.248], [2.435, -3.366, -0.298], [0.011, -1.005, 0.863]],
 "work": [[0.203], [0.007], [0.117], [0.138], [0.324], [0.066], [0.099], [-0.019], [0.346], [0.165], [0.0], [0.012], [0.356], [-0.002], [-0.015], [0.005], [0.036], [-0.003], [-0.011], [0.013], [0.151], [0.023], [0.016], [0.068], [0.053], [0.003], [0.006], [0.022]]}

Sum of the work: 2.178 eV. Energy above the relaxed shape: 2.238 eV

## N[C@@H](Br)C(=O)NCOc1ccccc1

{"atoms": ["N", "C", "Br", "C", "O", "N", "C", "O", "C", "C", "C", "C", "C", "C", "H", "H", "H", "H", "H", "H", "H", "H", "H", "H", "H"],
 "positions": [[-1.092, 0.088, -3.994], [-0.065, -0.007, -3.063], [0.506, 1.76, -2.217], [-0.512, -0.841, -1.875], [-1.692, -0.938, -1.596], [0.488, -1.448, -1.193], [0.206, -1.947, 0.065], [1.011, -1.571, 1.103], [0.57, -0.382, 1.634], [-0.62, 0.243, 1.284], [-0.962, 1.441, 1.912], [-0.135, 2.009, 2.87], [1.056, 1.371, 3.206], [1.412, 0.181, 2.59], [-1.989, 0.222, -3.547], [-0.924, 0.756, -4.727], [0.87, -0.338, -3.503], [1.438, -1.235, -1.448], [0.674, -3.16, -0.024], [-0.787, -2.178, 0.237], [-1.28, -0.165, 0.534], [-1.886, 1.929, 1.635], [-0.41, 2.939, 3.347], [1.713, 1.801, 3.949], [2.332, -0.328, 2.837]],
 "relaxed_positions": [[-1.092, 0.088, -3.994], [-0.065, -0.007, -3.063], [0.506, 1.76, -2.217], [-0.512, -0.841, -1.875], [-1.692, -0.938, -1.596], [0.488, -1.448, -1.193], [0.284, -2.149, 0.05], [1.011, -1.571, 1.103], [0.57, -0.382, 1.634], [-0.62, 0.243, 1.284], [-0.962, 1.441, 1.912], [-0.135, 2.009, 2.87], [1.056, 1.371, 3.206], [1.412, 0.181, 2.59], [-1.989, 0.222, -3.547], [-0.924, 0.756, -4.727], [0.87, -0.338, -3.503], [1.438, -1.235, -1.448], [0.674, -3.16, -0.024], [-0.787, -2.178, 0.237], [-1.28, -0.165, 0.534], [-1.886, 1.929, 1.635], [-0.41, 2.939, 3.347], [1.713, 1.801, 3.949], [2.332, -0.328, 2.837]],
 "forces": [[0.036, 0.01, -0.024], [-0.072, -0.076, -0.101], [-0.003, -0.021, 0.017], [0.02, 0.382, -0.562], [0.077, 0.034, 0.036], [-0.624, 1.902, -1.017], [4.204, -8.126, -0.5], [-0.61, 1.808, 0.426], [0.537, 0.599, 0.837], [-0.01, 0.071, 0.031], [0.037, 0.016, 0.007], [-0.022, -0.018, -0.017], [0.049, -0.009, 0.023], [-0.1, 0.099, 0.032], [-0.009, -0.001, 0.003], [-0.012, 0.008, -0.013], [-0.004, 0.001, -0.002], [0.022, -0.067, 0.153], [-1.474, 2.724, 0.223], [-2.01, 0.629, 0.427], [-0.039, 0.041, 0.017], [0.008, -0.01, 0.0], [0.0, -0.001, -0.001], [-0.008, 0.01, 0.001], [0.006, -0.005, 0.002]],
 "work": [[0.0], [0.0], [0.0], [0.0], [0.0], [0.0], [0.988], [0.0], [0.0], [0.0], [0.0], [0.0], [0.0], [0.0], [0.0], [0.0], [0.0], [0.0], [0.0], [0.0], [0.0], [0.0], [0.0], [0.0], [0.0]]}

Sum of the work: 0.988 eV. Energy above the relaxed shape: 1.145 eV

## COc1ccc(/C=C(\O)C[SiH3])cc1

{"atoms": ["C", "O", "C", "C", "C", "C", "C", "C", "O", "C", "Si", "C", "C", "H", "H", "H", "H", "H", "H", "H", "H", "H", "H", "H", "H", "H", "H"],
 "positions": [[3.766, -3.01, 1.281], [2.649, -2.762, 1.916], [1.753, -1.976, 1.438], [1.853, -1.067, 0.318], [0.845, -0.142, 0.019], [-0.389, -0.048, 0.672], [-1.423, 0.872, 0.384], [-1.922, 0.901, -0.926], [-1.378, 0.322, -1.983], [-2.743, 2.046, -1.348], [-2.27, 3.355, -2.619], [-0.434, -0.896, 1.873], [0.448, -1.788, 2.258], [4.319, -2.029, 1.156], [4.391, -3.581, 1.614], [3.589, -3.221, 0.113], [2.807, -1.121, -0.193], [0.978, 0.472, -0.73], [-1.756, 1.364, 1.213], [-0.796, -0.336, -1.708], [-3.312, 2.583, -0.549], [-3.752, 1.52, -1.852], [-2.007, 2.71, -3.89], [-3.344, 4.394, -2.684], [-0.941, 3.989, -1.991], [-1.497, -0.88, 2.454], [0.332, -2.533, 3.112]],
 "relaxed_positions": [[3.76, -2.937, 1.229], [2.564, -2.786, 1.968], [1.673, -1.867, 1.513], [1.869, -1.06, 0.399], [0.879, -0.148, 0.027], [-0.316, -0.03, 0.735], [-1.373, 0.916, 0.345], [-1.827, 1.083, -0.908], [-1.372, 0.373, -1.982], [-2.873, 2.061, -1.313], [-2.233, 3.341, -2.537], [-0.481, -0.848, 1.864], [0.492, -1.749, 2.25], [4.342, -2.013, 1.223], [4.325, -3.717, 1.73], [3.552, -3.24, 0.202], [2.78, -1.112, -0.177], [1.069, 0.508, -0.813], [-1.86, 1.482, 1.127], [-0.76, -0.301, -1.665], [-3.252, 2.576, -0.431], [-3.709, 1.532, -1.778], [-1.965, 2.741, -3.855], [-3.252, 4.399, -2.697], [-0.994, 3.947, -2.011], [-1.395, -0.772, 2.439], [0.357, -2.379, 3.117]],
 "forces": [[-2.781, 8.342, -9.681], [-1.76, -2.238, 3.412], [-5.185, 4.67, -0.662], [0.915, -2.263, 2.263], [-1.625, -2.75, 2.979], [3.215, -2.726, 2.571], [-0.235, -1.714, -4.535], [1.182, 3.521, 3.386], [-1.192, 0.389, -1.487], [-5.27, -0.716, -1.143], [1.654, 0.255, 1.699], [-5.558, 2.123, -0.376], [5.063, -3.747, -0.125], [-0.116, -0.646, 0.225], [5.921, -6.964, 4.494], [0.163, -0.208, 2.303], [-0.292, 0.446, -0.418], [0.991, 3.083, -3.879], [-1.633, 1.593, 1.437], [1.671, -1.906, 0.705], [1.035, -0.494, -0.009], [2.206, 1.175, 0.659], [0.071, 0.069, -0.492], [0.255, -0.349, -0.041], [-1.335, -0.426, -0.94], [2.663, 0.096, -1.226], [-0.023, 1.383, -1.117]],
 "work": [[0.565], [0.19], [0.437], [0.091], [-0.007], [0.174], [0.045], [0.407], [0.006], [0.317], [0.098], [0.183], [0.039], [0.001], [0.539], [0.101], [0.003], [0.262], [0.117], [0.012], [0.032], [0.079], [-0.006], [0.011], [0.054], [0.15], [0.103]]}

Sum of the work: 4.003 eV. Energy above the relaxed shape: 4.051 eV

## NC/C=C\c1cccc(C(=O)O)c1

{"atoms": ["N", "C", "C", "C", "C", "C", "C", "C", "C", "C", "O", "O", "C", "H", "H", "H", "H", "H", "H", "H", "H", "H", "H", "H"],
 "positions": [[-1.698, 1.119, -3.371], [-1.358, 0.222, -2.225], [-2.293, 0.582, -1.009], [-1.956, 0.662, 0.238], [-0.666, 0.312, 0.906], [-0.279, 1.169, 1.978], [0.933, 0.879, 2.57], [1.82, -0.128, 2.097], [1.434, -0.852, 1.071], [2.251, -1.904, 0.481], [1.992, -2.67, -0.494], [3.396, -2.126, 1.102], [0.108, -0.593, 0.396], [-1.209, 0.859, -4.153], [-1.501, 2.005, -3.183], [-0.315, 0.397, -1.905], [-1.575, -0.72, -2.471], [-3.403, 0.826, -1.37], [-2.79, 0.976, 0.946], [-0.983, 1.851, 2.394], [1.189, 1.53, 3.391], [2.757, -0.232, 2.622], [3.79, -2.799, 0.719], [-0.067, -1.175, -0.455]],
 "relaxed_positions": [[-1.747, 1.079, -3.372], [-1.359, 0.27, -2.214], [-2.278, 0.581, -1.073], [-1.974, 0.648, 0.23], [-0.671, 0.371, 0.854], [-0.272, 1.117, 1.97], [0.953, 0.893, 2.584], [1.806, -0.094, 2.106], [1.412, -0.859, 1.01], [2.267, -1.938, 0.46], [1.989, -2.617, -0.497], [3.421, -2.095, 1.142], [0.182, -0.633, 0.394], [-1.196, 0.816, -4.178], [-1.548, 2.054, -3.19], [-0.318, 0.408, -1.911], [-1.472, -0.779, -2.497], [-3.293, 0.812, -1.372], [-2.757, 0.956, 0.914], [-0.932, 1.884, 2.352], [1.242, 1.487, 3.44], [2.758, -0.279, 2.577], [3.89, -2.813, 0.699], [-0.102, -1.272, -0.428]],
 "forces": [[-2.341, -4.513, 1.654], [-0.177, 5.303, 1.85], [-1.825, 0.123, -4.759], [-0.959, 0.198, 3.711], [-3.587, 4.024, -0.045], [1.029, -2.386, -0.007], [-0.32, 1.074, 0.225], [0.071, 2.406, 2.715], [-3.113, -1.188, -3.975], [-0.175, -3.385, -3.02], [-0.212, 2.642, 2.352], [-2.127, 5.641, 3.98], [5.659, -2.686, 1.318], [1.297, -0.804, -2.139], [1.01, 4.55, 1.156], [-0.377, -0.573, -0.161], [-0.356, -3.717, -1.164], [2.533, -0.459, 0.952], [1.198, -0.359, -0.773], [-0.146, 0.575, 0.089], [0.457, -0.226, 0.22], [0.079, -0.301, -0.204], [2.932, -5.166, -3.079], [-0.551, -0.772, -0.896]],
 "work": [[0.147], [0.138], [0.139], [-0.008], [0.129], [0.066], [0.006], [0.053], [0.16], [0.088], [0.067], [0.14], [0.262], [0.052], [0.084], [-0.002], [0.106], [0.142], [0.036], [0.004], [0.022], [0.012], [0.214], [0.035]]}

Sum of the work: 2.089 eV. Energy above the relaxed shape: 2.047 eV